## Calculated deprotonation enthalpies (isolated molecules, 298.15 K, ±2 kJ/mol)

### CC(=O)ONCc1ccccc1

ion formed	atom	deprotonation enthalpy (kJ/mol)
[CH2-]C(=O)ONCc1ccccc1	C	1521.0
CC(=O)O[N-]Cc1ccccc1	N	1537.9

### C#CCCOC(=O)OCCO

ion formed	atom	deprotonation enthalpy (kJ/mol)
[C-]#CCCOC(=O)OCCO	C	1515.3
C#CCCOC(=O)OCC[O-]	O	1520.6

### CN(C)c1cccc(OC[N+](=O)[O-])c1

ion formed	atom	deprotonation enthalpy (kJ/mol)
CN(C)c1cccc(O[CH-][N+](=O)[O-])c1	C	1467.6

### CC#CCC(F)C#N

ion formed	atom	deprotonation enthalpy (kJ/mol)
CC#CC[C-](F)C#N	C	1546.6